Bond dissociation enthalpies of CSC1CCN(SC)C1 (calculated, isolated molecules, 298.15 K, from a machine-learned potential, ±0.5 kcal/mol):

bond	radicals formed	bond dissociation enthalpy (kcal/mol)
C-S	methyl radical, [CH3] + CSN1CCC([S])C1	74.2
C-S	C[S] + CSN1C[CH]CC1	70.7
N-S	CSC1CC[N]C1 + C[S]	59.1
C-S	CSC1CCN([S])C1 + methyl radical, [CH3]	56.4
C-H	[CH2]SC1CCN(SC)C1 + hydrogen atom, [H]	93.6
C-H	CS[C]1CCN(SC)C1 + hydrogen atom, [H]	91.4
C-H	CSC1[CH]CN(SC)C1 + hydrogen atom, [H]	97.6
C-H	CSC1C[CH]N(SC)C1 + hydrogen atom, [H]	91.0
C-H	[CH2]SN1CCC(SC)C1 + hydrogen atom, [H]	95.0
C-H	CSC1[CH]N(SC)CC1 + hydrogen atom, [H]	90.0